**Geometry and vibrations (computed, isolated molecules, Å, at the energy minimum)**

CN(COC(F)(F)F)[C@H]1CCC[C@H]2COCC[C@]21B(O)O, C12H21BF3NO4

42
CN(COC(F)(F)F)[C@H]1CCC[C@H]2COCC[C@]21B(O)O C12H21BF3NO4
C -2.378 1.984 -0.448
N -1.060 1.423 -0.155
C -0.637 1.876 1.128
O -0.344 3.288 0.998
C -0.261 3.944 2.156
F -1.434 4.009 2.804
F 0.607 3.377 3.010
F 0.140 5.179 1.917
C -1.015 -0.048 -0.322
C -1.501 -0.378 -1.734
C -1.467 -1.869 -2.024
C -0.058 -2.400 -1.866
C 0.459 -2.142 -0.456
C 1.895 -2.642 -0.338
O 2.768 -1.912 -1.175
C 2.847 -0.559 -0.751
C 1.492 0.136 -0.773
C 0.399 -0.641 -0.016
B 0.629 -0.702 1.560
O 1.802 -0.262 2.113
O -0.387 -1.229 2.313
H -3.182 1.423 0.050
H -2.565 1.995 -1.516
H -2.403 3.012 -0.100
H 0.287 1.398 1.426
H -1.396 1.757 1.914
H -1.724 -0.521 0.378
H -0.887 0.159 -2.461
H -2.522 -0.023 -1.856
H -2.137 -2.390 -1.332
H -1.843 -2.056 -3.030
H -0.022 -3.474 -2.058
H 0.603 -1.927 -2.594
H -0.160 -2.727 0.235
H 2.249 -2.586 0.701
H 1.958 -3.681 -0.660
H 3.531 -0.069 -1.441
H 3.280 -0.520 0.252
H 1.187 0.267 -1.813
H 1.610 1.139 -0.361
H 1.855 -0.321 3.069
H -0.215 -1.287 3.254

Vibrational wavenumbers, cm⁻¹: 19, 29, 38, 62, 70, 105, 131, 145, 162, 166, 187, 208, 229, 238, 260, 288, 298, 330, 332, 356, 393, 398, 418, 439, 442, 444, 471, 480, 502, 533, 553, 562, 591, 626, 637, 662, 682, 696, 702, 820, 840, 867, 889, 906, 916, 928, 940, 951, 966, 980, 1019, 1025, 1048, 1060, 1064, 1071, 1082, 1093, 1109, 1125, 1150, 1155, 1170, 1175, 1185, 1203, 1227, 1246, 1256, 1262, 1272, 1288, 1298, 1317, 1324, 1333, 1334, 1347, 1356, 1368, 1375, 1384, 1387, 1392, 1395, 1401, 1417, 1428, 1452, 1479, 1485, 1494, 1497, 1504, 1504, 1512, 1519, 1531, 1533, 2930, 2963, 2972, 2972, 3014, 3016, 3034, 3040, 3041, 3051, 3075, 3086, 3088, 3092, 3106, 3110, 3120, 3159, 3174, 3854, 3865
Zero-point energy: 9.503 eV
Entropy at 298.15 K (vibrations below 60 cm^-1 counted as 60): 603.6 J/(mol K)
Rotational constants (GHz): 0.526, 0.195, 0.171

CN(COC(F)(F)F)[C@H]1CCC[C@@H]2COCC[C@]21B(O)O, C12H21BF3NO4

42
CN(COC(F)(F)F)[C@H]1CCC[C@@H]2COCC[C@]21B(O)O C12H21BF3NO4
C 1.778 -1.737 -0.516
N 0.978 -0.656 -1.071
C 0.981 -0.641 -2.467
O 0.206 -1.802 -2.995
C 0.377 -2.052 -4.287
F -0.429 -3.038 -4.655
F 0.111 -0.988 -5.064
F 1.635 -2.421 -4.584
C -0.332 -0.322 -0.476
C -1.090 -1.505 0.148
C -0.641 -1.914 1.553
C -0.539 -0.719 2.499
C 0.292 0.397 1.877
C 0.501 1.567 2.829
O 1.338 2.562 2.262
C 0.786 3.079 1.066
C 0.625 1.996 0.011
C -0.284 0.864 0.528
B -1.763 1.465 0.584
O -2.427 1.670 1.762
O -2.313 1.794 -0.628
H 1.285 -2.712 -0.567
H 2.039 -1.529 0.517
H 2.704 -1.799 -1.085
H 0.495 0.250 -2.855
H 1.992 -0.736 -2.855
H -0.933 0.014 -1.320
H -2.142 -1.204 0.202
H -1.053 -2.356 -0.533
H -1.351 -2.643 1.949
H 0.322 -2.419 1.511
H -1.535 -0.342 2.734
H -0.088 -1.035 3.443
H 1.297 0.007 1.672
H -0.461 2.006 3.113
H 1.006 1.228 3.733
H 1.470 3.854 0.727
H -0.181 3.555 1.286
H 0.222 2.431 -0.907
H 1.607 1.581 -0.218
H -3.294 2.069 1.670
H -3.189 2.179 -0.596

Vibrational wavenumbers, cm⁻¹: 11, 14, 35, 42, 78, 96, 120, 134, 162, 168, 187, 204, 210, 257, 272, 297, 305, 308, 343, 372, 388, 401, 430, 431, 440, 444, 466, 486, 509, 526, 556, 569, 602, 607, 627, 632, 681, 693, 744, 783, 834, 841, 873, 874, 896, 914, 950, 955, 958, 962, 1008, 1026, 1029, 1040, 1059, 1085, 1091, 1109, 1114, 1139, 1147, 1156, 1166, 1169, 1179, 1197, 1221, 1232, 1248, 1254, 1273, 1286, 1301, 1309, 1323, 1328, 1341, 1350, 1367, 1370, 1376, 1380, 1388, 1392, 1400, 1408, 1425, 1438, 1466, 1480, 1487, 1490, 1498, 1505, 1508, 1513, 1518, 1530, 1534, 2960, 3004, 3009, 3014, 3026, 3033, 3035, 3051, 3072, 3078, 3082, 3082, 3091, 3093, 3094, 3101, 3104, 3146, 3151, 3853, 3869
Zero-point energy: 9.502 eV
Entropy at 298.15 K (vibrations below 60 cm^-1 counted as 60): 605.7 J/(mol K)
Rotational constants (GHz): 0.564, 0.163, 0.161

O=C(Cc1ccco1)[C@H](O)C(F)(F)F, C8H7F3O3

21
O=C(Cc1ccco1)[C@H](O)C(F)(F)F C8H7F3O3
O -1.817 -1.226 -1.708
C -0.876 -0.825 -1.066
C -0.505 -1.409 0.280
C -0.289 -0.359 1.308
C 0.782 0.040 2.036
C 0.340 1.154 2.823
C -0.961 1.346 2.502
O -1.366 0.433 1.577
C -0.058 0.338 -1.650
O -0.697 0.858 -2.766
C 1.339 -0.133 -2.049
F 2.023 0.841 -2.634
F 1.281 -1.164 -2.895
F 2.040 -0.532 -0.976
H -1.305 -2.091 0.561
H 0.416 -1.981 0.169
H 1.763 -0.399 2.010
H 0.914 1.728 3.527
H -1.707 2.047 2.827
H 0.076 1.109 -0.887
H -1.394 0.224 -2.990

Vibrational wavenumbers, cm⁻¹: 31, 39, 50, 75, 95, 152, 223, 239, 305, 331, 368, 388, 443, 477, 516, 542, 593, 607, 610, 677, 721, 749, 759, 829, 864, 885, 898, 900, 926, 965, 1032, 1096, 1125, 1155, 1171, 1182, 1207, 1235, 1244, 1279, 1294, 1324, 1330, 1390, 1424, 1445, 1457, 1548, 1648, 1778, 3064, 3072, 3128, 3261, 3272, 3296, 3698
Zero-point energy: 3.993 eV
Entropy at 298.15 K (vibrations below 60 cm^-1 counted as 60): 470.3 J/(mol K)
Rotational constants (GHz): 1.138, 0.486, 0.423